Conformers, computed (isolated molecules, atoms numbered as in the SMILES, hydrogens last, from a machine-learned potential, ±0.1 kcal/mol):

C=C(/C=C/CC#N)CC

| conformer | shape | relative energy (kcal/mol) |
| --- | --- | --- |
| 1 | C1-C2-C3-C4 -180°; C3-C4-C5-C6 0°; C1-C2-C8-C9 0° | 0.00 |
| 2 | C1-C2-C3-C4 -177°; C3-C4-C5-C6 -1°; C1-C2-C8-C9 -103° | 0.35 |
| 3 | C1-C2-C3-C4 -177°; C3-C4-C5-C6 -123°; C1-C2-C8-C9 -103° | 0.95 |
| 4 | C1-C2-C3-C4 39°; C3-C4-C5-C6 -1°; C1-C2-C8-C9 -117° | 2.28 |

C=C(/C=C\CC#N)CC

| conformer | shape | relative energy (kcal/mol) |
| --- | --- | --- |
| 1 | C1-C2-C3-C4 48°; C3-C4-C5-C6 -104°; C1-C2-C8-C9 -116° | 0.00 |
| 2 | C1-C2-C3-C4 48°; C3-C4-C5-C6 -104°; C1-C2-C8-C9 1° | 0.22 |
| 3 | C1-C2-C3-C4 -51°; C3-C4-C5-C6 -134°; C1-C2-C8-C9 115° | 0.23 |
| 4 | C1-C2-C3-C4 -48°; C3-C4-C5-C6 -137°; C1-C2-C8-C9 0° | 0.47 |

C=C(/C=C/CC#N)CCl

| conformer | shape | relative energy (kcal/mol) |
| --- | --- | --- |
| 1 | C1-C2-C3-C4 -179°; C3-C4-C5-C6 1°; C1-C2-C8-Cl9 110° | 0.00 |
| 2 | C1-C2-C3-C4 -179°; C3-C4-C5-C6 -121°; C1-C2-C8-Cl9 -110° | 0.82 |
| 3 | C1-C2-C3-C4 180°; C3-C4-C5-C6 122°; C1-C2-C8-Cl9 1° | 1.67 |
| 4 | C1-C2-C3-C4 39°; C3-C4-C5-C6 2°; C1-C2-C8-Cl9 -118° | 2.37 |
| 5 | C1-C2-C3-C4 -38°; C3-C4-C5-C6 -124°; C1-C2-C8-Cl9 120° | 2.99 |

C=C(/C=C/CC#N)CO

| conformer | shape | relative energy (kcal/mol) |
| --- | --- | --- |
| 1 | C1-C2-C3-C4 -179°; C3-C4-C5-C6 -2°; C1-C2-C8-O9 118°; C2-C8-O9-H18 -54° | 0.00 |
| 2 | C1-C2-C3-C4 -177°; C3-C4-C5-C6 2°; C1-C2-C8-O9 -4°; C2-C8-O9-H18 -65° | 0.76 |
| 3 | C1-C2-C3-C4 -177°; C3-C4-C5-C6 -120°; C1-C2-C8-O9 119°; C2-C8-O9-H18 -54° | 1.14 |
| 4 | C1-C2-C3-C4 180°; C3-C4-C5-C6 0°; C1-C2-C8-O9 0°; C2-C8-O9-H18 179° | 1.23 |
| 5 | C1-C2-C3-C4 -179°; C3-C4-C5-C6 122°; C1-C2-C8-O9 -4°; C2-C8-O9-H18 -68° | 1.38 |

C=C(/C=C\CC#N)CO

| conformer | shape | relative energy (kcal/mol) |
| --- | --- | --- |
| 1 | C1-C2-C3-C4 -58°; C3-C4-C5-C6 -46°; C1-C2-C8-O9 127°; C2-C8-O9-H18 -56°; hydrogen bond O9-H···N7 2.25 Å | 0.00 |
| 2 | C1-C2-C3-C4 180°; C3-C4-C5-C6 -154°; C1-C2-C8-O9 -111°; C2-C8-O9-H18 53° | 0.05 |
| 3 | C1-C2-C3-C4 44°; C3-C4-C5-C6 -100°; C1-C2-C8-O9 117°; C2-C8-O9-H18 -61° | 0.32 |
| 4 | C1-C2-C3-C4 -73°; C3-C4-C5-C6 -41°; C1-C2-C8-O9 19°; C2-C8-O9-H18 72° | 0.66 |
| 5 | C1-C2-C3-C4 -177°; C3-C4-C5-C6 150°; C1-C2-C8-O9 -122°; C2-C8-O9-H18 60° | 0.69 |

C=C(/C=C/CC#N)c1ccncc1

| conformer | shape | relative energy (kcal/mol) |
| --- | --- | --- |
| 1 | C1-C2-C3-C4 180°; C3-C4-C5-C6 0°; C1-C2-C8-C9 -90° | 0.00 |
| 2 | C1-C2-C3-C4 -170°; C3-C4-C5-C6 124°; C1-C2-C8-C9 52° | 0.29 |
| 3 | C1-C2-C3-C4 -40°; C3-C4-C5-C6 2°; C1-C2-C8-C9 -29° | 1.05 |
| 4 | C1-C2-C3-C4 41°; C3-C4-C5-C6 -120°; C1-C2-C8-C9 -148° | 1.76 |
| 5 | C1-C2-C3-C4 -41°; C3-C4-C5-C6 -122°; C1-C2-C8-C9 149° | 1.77 |